Computed geometry (gas phase, Å, at the energy minimum)

26
C8H14O4
O 1.7319 -0.8901 0.0933
H -0.3129 -1.7774 -1.2045
O 2.6927 0.9156 1.0358
C -1.5787 0.8646 0.3741
H -2.6167 -0.7889 -0.4731
H 3.3901 -2.0092 1.7739
C 0.6171 -0.0754 -0.3188
O -2.4222 0.9213 1.5180
H 0.1262 0.6038 1.6641
C -2.2530 0.1867 -0.8051
O -3.5422 1.7800 1.1679
H 1.0048 0.9015 -0.6125
H 4.2022 -1.6841 0.2510
H -0.9542 0.9956 -2.3215
C -0.0274 -0.7655 -1.5022
H 4.5801 -0.6875 1.6792
H -1.7398 -0.4987 -2.7857
H -3.1150 0.7716 -1.1209
C -1.2607 0.0129 -1.9516
H -1.2893 1.8860 0.1026
H 0.6973 -0.8530 -2.3117
H -0.6713 -0.9019 1.1772
C 3.7991 -1.2190 1.1479
C 2.7083 -0.2600 0.7738
C -0.3571 0.0873 0.8365
H -3.4094 2.4836 1.8124
SMILES: CC(=O)O[C@H]1CCC[C@@H](OO)C1

31
C9H16O5S
H -1.0796 -1.6925 2.5889
H 0.5572 0.9263 -0.1914
S 1.9336 -2.2091 0.0064
H -0.0214 0.5313 2.3149
H -0.2470 4.3309 -3.0961
H 4.0104 -2.9345 0.7053
O -0.8402 1.4919 -1.5954
H -2.3824 -1.2259 1.5015
H -1.7614 3.3901 -3.0890
C -0.2668 2.7026 -1.7352
C -0.5014 0.7679 -0.3966
H -0.7621 -2.6046 0.2993
O 2.4277 -1.2676 -0.9417
C -1.3379 1.2535 0.7736
C -0.5377 -1.5630 0.5234
O 0.4748 3.1914 -0.9224
O 0.8658 -1.5108 0.9392
H 3.4426 -1.5374 1.6595
H -1.8137 -0.8107 -0.9989
O 1.4034 -3.4513 -0.4544
C -0.7686 -0.6928 -0.7019
H 2.7695 -3.1715 1.9720
H -0.1484 -1.0242 -1.5335
H -2.3937 1.1775 0.4968
H -1.6819 0.7337 2.8399
C -1.3232 -1.0746 1.7248
C 3.1645 -2.4921 1.2243
H -0.3295 2.7255 -3.8601
C -1.0608 0.4007 2.0086
C -0.6766 3.3381 -3.0306
H -1.1149 2.3013 0.9688
SMILES: CC(=O)O[C@H]1CCC[C@H](OS(C)(=O)=O)C1

31
C9H16O5S
C -0.4266 1.8917 -0.8526
H -0.8539 -3.3355 3.4465
C -1.8994 0.6589 0.7792
H -2.9188 0.3508 1.0047
S 2.5523 0.3330 -2.3820
C -1.8569 1.4927 -0.4983
H -1.4408 -1.2237 -0.1398
C -1.8176 -2.8323 3.4206
C 0.4084 -0.1939 0.2831
O 2.5723 -1.0667 -2.1054
H -0.0100 2.5271 -0.0673
H -2.6212 -3.5462 3.5589
H -0.3920 2.4498 -1.7875
H -1.5274 1.2473 1.6220
O -0.9570 -1.3097 1.8587
O 2.0357 0.7785 -3.6335
H 0.1065 0.0640 -1.8339
O -2.9317 -2.2706 1.3632
C -1.0209 -0.5690 0.6259
C 4.1435 1.0194 -2.1176
H 4.0785 2.0977 -2.2187
H 4.7860 0.6002 -2.8868
H -2.4720 2.3842 -0.3841
H 1.0150 -1.0869 0.1413
H 0.8353 0.3846 1.1055
H -1.8299 -2.0984 4.2241
C 0.4331 0.6531 -0.9736
H -2.2894 0.9168 -1.3207
C -1.9949 -2.1325 2.1068
H 4.4860 0.7303 -1.1298
O 1.8077 1.0852 -1.2088
SMILES: CC(=O)O[C@H]1CCC[C@@H](OS(C)(=O)=O)C1

33
C10H19O3P
O 0.7952 1.5460 -2.9519
H -1.8269 -1.9270 3.6054
H 2.9869 0.6716 1.7531
H -1.2623 -0.4563 -3.9509
H 0.2402 -0.9029 -0.3154
H -2.0415 -2.5300 1.9693
P 0.4405 0.2127 -2.4216
H 1.2575 -2.0698 -2.5582
C 1.9813 0.4164 1.4172
H -0.2832 2.1052 -0.3723
H 0.9845 1.3447 3.1051
H 2.6384 -0.2821 -0.5121
H -1.4737 -1.2788 -2.3896
H -1.1352 1.8595 1.9033
O -0.8123 -0.1699 2.0468
C -0.4319 1.1245 1.5157
H -3.4489 -1.9118 2.8609
H -1.5230 0.8611 -0.3012
H 1.7677 -0.5920 1.7784
C -0.5027 1.0999 -0.0032
H 2.5478 -0.8662 -2.7878
H 1.2374 2.4119 1.7285
C 1.5121 -1.1123 -3.0120
C -2.1325 -0.4131 2.1320
H -1.9403 0.4268 -2.5802
O -2.9843 0.3709 1.7991
H 2.2084 1.4209 -0.4808
C 0.9742 1.3910 2.0161
C -1.2186 -0.3342 -2.8697
H 1.4028 -1.1850 -4.0932
C 1.9219 0.4341 -0.1071
C 0.5074 0.1192 -0.6080
C -2.3870 -1.7851 2.6843
SMILES: CC(=O)O[C@H]1CCC[C@H](P(C)(C)=O)C1

25
C8H14O2S
H 3.2680 0.7995 -1.4232
C -0.5331 -0.9131 -0.3344
H -1.3272 1.6467 0.4899
H -2.5954 -0.4048 -0.0712
H 1.0909 -0.4131 3.2791
H -0.7050 -1.9751 -0.5006
H 0.5435 -0.6955 -2.1663
S 2.3436 1.5906 -1.9801
H 1.0658 -2.1485 3.6730
C -1.7578 -0.0940 -0.6956
C 0.9435 1.0314 -0.9624
H -0.1001 2.8943 -1.2698
C -0.2876 1.8261 -1.3848
H -2.3800 1.9619 -0.8781
H 1.5638 -1.0387 -0.7773
C 0.3869 -1.6731 1.7175
O -0.3194 -0.7180 1.0849
C 0.5379 -1.3447 3.1734
O 0.8317 -2.6514 1.1733
C 0.6987 -0.4652 -1.1094
H -2.0171 -0.3287 -1.7312
C -1.4998 1.4026 -0.5603
H 1.1701 1.2673 0.0780
H -0.4422 -1.1986 3.6219
H -0.4796 1.6421 -2.4465
SMILES: CC(=O)O[C@H]1CCC[C@H](S)C1

34
C14H18O2
H -0.1942 0.9712 -0.4877
H -2.9206 -1.5262 1.2944
C 3.6592 -0.9190 -1.9592
C 1.6021 0.0891 -1.1667
C -2.0664 -1.0173 -0.6398
H 0.8391 -1.5044 0.9463
H -2.0270 2.9631 2.9385
H -0.7838 -0.5693 -2.3273
C -0.9898 -0.6530 1.6084
C 2.4178 -1.0308 -1.3454
C -0.6963 -0.9372 -1.3038
H -0.2623 -1.9403 -1.3637
O -1.5131 0.6931 1.7300
H 4.2744 -1.7982 -2.0902
H -3.2640 2.6034 1.7439
H 3.6505 2.4086 -2.5752
O -2.8226 0.0238 3.4353
H -3.6415 2.4447 3.4789
H 0.9960 0.1531 1.5122
H 1.4478 2.2012 -1.4845
H -2.7225 -1.6799 -1.2051
C 2.0678 1.3234 -1.6164
H -0.8842 -1.0554 2.6143
C 3.3104 1.4415 -2.2320
H 2.0810 -2.0018 -1.0057
C 0.2487 -0.0282 -0.5126
H 5.0743 0.4061 -2.8865
C 4.1101 0.3192 -2.4062
C -2.4291 0.8887 2.6947
C -2.8773 2.3203 2.7205
C -1.9508 -1.5085 0.7988
C 0.3626 -0.5205 0.9335
H -2.5298 -0.0280 -0.6488
H -1.5662 -2.5324 0.8072
SMILES: CC(=O)O[C@H]1CCC[C@H](c2ccccc2)C1